# Computed conformers (isolated molecules, atoms numbered as in the SMILES, hydrogens last, ±0.4 kJ/mol)

## O/C(=C\c1ccco1)CF

conformer: shape | energy above the lowest (kJ/mol)
1: H11-O1-C2-C3 0°; C2-C3-C4-C5 -180°; O1-C2-C9-F10 179° | 0.0
2: H11-O1-C2-C3 2°; C2-C3-C4-C5 180°; O1-C2-C9-F10 69° | 3.4
3: H11-O1-C2-C3 162°; C2-C3-C4-C5 0°; O1-C2-C9-F10 47° | 10.9
4: H11-O1-C2-C3 9°; C2-C3-C4-C5 33°; O1-C2-C9-F10 -178° | 13.3
5: H11-O1-C2-C3 -162°; C2-C3-C4-C5 179°; O1-C2-C9-F10 -48° | 20.6

## CCOC(=O)[C@H](O)SC

1: C1-C2-O3-C4 80°; C2-O3-C4-O5 5°; O3-C4-C6-O7 -157°; C4-C6-O7-H16 -20°; C4-C6-S8-C9 65°; hydrogen bond O7-H···O5 2.09 Å | 0.0
2: C1-C2-O3-C4 179°; C2-O3-C4-O5 3°; O3-C4-C6-O7 -158°; C4-C6-O7-H16 -20°; C4-C6-S8-C9 65°; hydrogen bond O7-H···O5 2.09 Å | 0.5
3: C1-C2-O3-C4 81°; C2-O3-C4-O5 4°; O3-C4-C6-O7 -161°; C4-C6-O7-H16 -30°; C4-C6-S8-C9 -179°; hydrogen bond O7-H···O5 2.15 Å | 2.7
4: C1-C2-O3-C4 178°; C2-O3-C4-O5 1°; O3-C4-C6-O7 -163°; C4-C6-O7-H16 -29°; C4-C6-S8-C9 -179°; hydrogen bond O7-H···O5 2.14 Å | 2.8
5: C1-C2-O3-C4 -83°; C2-O3-C4-O5 1°; O3-C4-C6-O7 -163°; C4-C6-O7-H16 -29°; C4-C6-S8-C9 180°; hydrogen bond O7-H···O5 2.14 Å | 3.5

## CC(=O)N/C=N/C(=O)Cc1cccs1

1: C1-C2-N4-C5 -177°; C2-N4-C5-N6 176°; C5-N6-C7-O8 -38°; N6-C7-C9-C10 -65°; C7-C9-C10-C11 -90° | 0.0
2: C1-C2-N4-C5 178°; C2-N4-C5-N6 -176°; C5-N6-C7-O8 42°; N6-C7-C9-C10 61°; C7-C9-C10-C11 -109° | 0.4
3: C1-C2-N4-C5 0°; C2-N4-C5-N6 -178°; C5-N6-C7-O8 33°; N6-C7-C9-C10 65°; C7-C9-C10-C11 -105° | 1.3
4: C1-C2-N4-C5 0°; C2-N4-C5-N6 177°; C5-N6-C7-O8 -35°; N6-C7-C9-C10 -66°; C7-C9-C10-C11 106° | 1.3
5: C1-C2-N4-C5 180°; C2-N4-C5-N6 178°; C5-N6-C7-O8 -26°; N6-C7-C9-C10 73°; C7-C9-C10-C11 72° | 3.2